**Geometry of C#CCN(O)[C@@H]1C[C@H](OC)C1, C8H13NO2 (calculated, isolated molecules, Å, at the energy minimum)**

Rotational constants (GHz): 2.529, 0.533, 0.491

24
C8H13NO2
H 4.45 2.04 -0.91
H 0.53 2.74 0.50
O -2.45 -0.96 -1.05
C -0.37 -1.19 0.37
H -0.58 -1.32 -1.81
O 1.65 0.17 2.17
C 1.28 2.18 1.06
C -2.83 -2.32 -1.11
C 2.53 2.13 0.29
N 0.69 0.88 1.38
H -3.92 -2.35 -1.16
C 3.55 2.08 -0.36
H -1.07 -1.05 1.19
H 1.17 0.00 2.99
H -0.25 1.16 -1.67
H -2.50 -2.87 -0.22
C -1.06 -0.83 -0.96
H -1.34 1.18 -0.25
C -0.58 0.62 -0.79
H 0.15 -2.14 0.46
H 1.46 2.70 2.00
C 0.48 0.08 0.19
H 1.43 -0.13 -0.31
H -2.42 -2.81 -2.00